## Effects of one substituent, computed (isolated molecules, 298.15 K, ±0.5 kcal/mol)

### Bond dissociation enthalpy

substituent,molecule,product,bond dissociation enthalpy (kcal/mol)
difluoromethyl,O=C(OCO)OCC(F)F,O=[C]OCO + [O]CC(F)F,102.9
vinyl,C=CCOC(=O)OCO,C=CC[O] + O=[C]OCO,103.6
dimethylamino,CN(C)COC(=O)OCO,CN(C)C[O] + O=[C]OCO,103.6
isopropyl,CC(C)COC(=O)OCO,CC(C)C[O] + O=[C]OCO,103.7
H,COC(=O)OCO,C[O] + O=[C]OCO,103.8
2-thienyl,O=C(OCO)OCc1cccs1,O=[C]OCO + [O]Cc1cccs1,104.5

### Proton affinity

substituent,molecule,product,proton affinity (kcal/mol)
nitro,CCN1CCOC([N+](=O)[O-])C1,CCN1CC[OH+]C([N+](=O)[O-])C1,182.8
cyano,CCN1CCOC(C#N)C1,CCN1CC[OH+]C(C#N)C1,183.9
fluoro,CCN1CCOC(F)C1,CCN1CC[OH+]C(F)C1,188.0
chloro,CCN1CCOC(Cl)C1,CCN1CC[OH+]C(Cl)C1,189.1
methylsulfonyl,CCN1CCOC(S(C)(=O)=O)C1,CCN1CC[OH+]C(S(C)(=O)=O)C1,194.1
mercapto,CCN1CCOC(S)C1,CCN1CC[OH+]C(S)C1,196.6
H,CCN1CCOCC1,CCN1CC[OH+]CC1,196.7
ethynyl,C#CC1CN(CC)CCO1,C#CC1CN(CC)CC[OH+]1,196.9
methyl,CCN1CCOC(C)C1,CCN1CC[OH+]C(C)C1,199.9
hydroxy,CCN1CCOC(O)C1,CCN1CC[OH+]C(O)C1,200.3
ethyl,CCC1CN(CC)CCO1,CCC1CN(CC)CC[OH+]1,200.6
methoxycarbonyl,CCN1CCOC(C(=O)OC)C1,CCN1CC[OH+]C(C(=O)OC)C1,201.0
vinyl,C=CC1CN(CC)CCO1,C=CC1CN(CC)CC[OH+]1,201.3
isopropyl,CCN1CCOC(C(C)C)C1,CCN1CC[OH+]C(C(C)C)C1,201.8
acetyl,CCN1CCOC(C(C)=O)C1,CCN1CC[OH+]C(C(C)=O)C1,202.5
tert-butyl,CCN1CCOC(C(C)(C)C)C1,CCN1CC[OH+]C(C(C)(C)C)C1,202.8
phenyl,CCN1CCOC(c2ccccc2)C1,CCN1CC[OH+]C(c2ccccc2)C1,203.2
hydroxymethyl,CCN1CCOC(CO)C1,CCN1CC[OH+]C(CO)C1,203.9
cyclopropyl,CCN1CCOC(C2CC2)C1,CCN1CC[OH+]C(C2CC2)C1,204.1
benzyl,CCN1CCOC(Cc2ccccc2)C1,CCN1CC[OH+]C(Cc2ccccc2)C1,206.8